Calculated bonds broken and formed (gas phase, 298.15 K, bond dissociation enthalpies in kJ/mol, ±2 kJ/mol)

O=c1cc(-c2ccco2)[nH]c(=O)[nH]1 + BrBr -> O=c1cc(Br)[nH]c(=O)[nH]1 + Brc1ccco1
Broken: C-C in O=c1cc(-c2ccco2)[nH]c(=O)[nH]1 541.2, Br-Br in BrBr 192.5
Formed: C-Br in O=c1cc(Br)[nH]c(=O)[nH]1 336.4, C-Br in Brc1ccco1 359.6
ΔH = 733.7 - 696.0 = 37.7 kJ/mol

c1cc(C2CC2)cs1 + C -> Cc1ccsc1 + C1CC1
Broken: C-C in c1cc(C2CC2)cs1 479.3, C-H in C 438.0
Formed: C-C in Cc1ccsc1 443.4, C-H in C1CC1 454.7
ΔH = 917.3 - 898.1 = 19.2 kJ/mol

Nc1nccnn1 + OO -> NO + Oc1nccnn1
Broken: N-C in Nc1nccnn1 470.2, O-O in OO 209.5
Formed: N-O in NO 265.9, C-O in Oc1nccnn1 496.4
ΔH = 679.7 - 762.3 = -82.6 kJ/mol

CC(C)(C)COC[N+](=O)[O-] + S -> O=[N+]([O-])COCS + CC(C)C
Broken: C-C in CC(C)(C)COC[N+](=O)[O-] 367.7, S-H in S 380.5
Formed: C-S in O=[N+]([O-])COCS 312.7, C-H in CC(C)C 404.9
ΔH = 748.2 - 717.6 = 30.6 kJ/mol